Binding of pairs of molecules, computed (isolated molecules, best geometry found, against the relaxed molecules far apart, from a machine-learned potential, ±0.4 kJ/mol)

| pair | interaction energy (kJ/mol) | closest contact |
| --- | --- | --- |
| C=CP with thiophene, c1ccsc1 | -13 | H···C 3.00 Å |
| fluoroform, FC(F)F with chlorobenzene, Clc1ccccc1 | -14 | H···C 2.76 Å |
| COCC[SiH3] with trimethylamine, CN(C)C | -18 | H···N 2.54 Å |
| NC(=O)CBr with methanethiol, CS | -19 | O···H 2.45 Å |
| COC1CCC1 with acetone, CC(C)=O | -20 | O···H 2.60 Å |
| O=CC/C=C/Br with fluoromethane, CF | -21 | H···F 2.65 Å |
| CC=C=CS with acetic acid, CC(=O)O | -21 | H···O 2.15 Å |
| O=CC[SiH3] with dimethyl sulfide, CSC | -22 | H···H 2.52 Å |
| hydronium, [OH3+] with hydrogen, [H][H] | -23 | H···H 1.64 Å |
| FCC(F)F with pyrrole, c1cc[nH]c1 | -23 | H···N 2.55 Å |
| C[Si](C)(C)C=O with dimethyl ether, COC | -24 | H···H 2.41 Å |
| bromide, [Br-] with ethylene oxide, C1CO1 | -31 | Br···H 2.99 Å |